## Computed enthalpies of homolysis (gas phase, 298.15 K, from a machine-learned potential, ±3 kJ/mol)

### C=CC(OC(=O)Cc1ccc(C)cc1)C1CCC1

bond	radicals formed	enthalpy of homolysis (kJ/mol)
C-O	C=C[CH]C1CCC1 + Cc1ccc(CC([O])=O)cc1	323.3
C-C	C=C[CH]OC(=O)Cc1ccc(C)cc1 + [CH]1CCC1	324.2
C-C	C=CC(O[C]=O)C1CCC1 + [CH2]c1ccc(C)cc1	340.8
C-H	C=C[C](OC(=O)Cc1ccc(C)cc1)C1CCC1 + [H]	353.7
C-H	C=CC(OC(=O)[CH]c1ccc(C)cc1)C1CCC1 + [H]	360.0
C-H	[CH2]c1ccc(CC(=O)OC(C=C)C2CCC2)cc1 + [H]	373.9
C-H	C=CC(OC(=O)Cc1ccc(C)cc1)[C]1CCC1 + [H]	414.5
C-C	[CH]=C + Cc1ccc(CC(=O)O[CH]C2CCC2)cc1	416.1
C-H	C=CC(OC(=O)Cc1ccc(C)cc1)C1C[CH]C1 + [H]	419.7
C-H	C=CC(OC(=O)Cc1ccc(C)cc1)C1[CH]CC1 + [H]	420.4
C-C	[CH2]C(=O)OC(C=C)C1CCC1 + Cc1cc[c]cc1	421.6
C-O	C=CC([O])C1CCC1 + Cc1ccc(C[C]=O)cc1	425.3
C-C	C=CC(OC(=O)Cc1cc[c]cc1)C1CCC1 + [CH3]	433.3
C-H	C=[C]C(OC(=O)Cc1ccc(C)cc1)C1CCC1 + [H]	457.1
C-H	[CH]=CC(OC(=O)Cc1ccc(C)cc1)C1CCC1 + [H]	467.8
C-H	C=CC(OC(=O)Cc1c[c]c(C)cc1)C1CCC1 + [H]	470.5
C-H	C=CC(OC(=O)Cc1[c]cc(C)cc1)C1CCC1 + [H]	472.3

### C=CC(OC(=O)Cc1ccc(F)cc1)C(F)(F)F

bond	radicals formed	enthalpy of homolysis (kJ/mol)
C-O	C=C[CH]C(F)(F)F + [O]C(=O)Cc1ccc(F)cc1	308.2
C-C	C=C[CH]OC(=O)Cc1ccc(F)cc1 + F[C](F)F	340.1
C-C	C=CC(O[C]=O)C(F)(F)F + [CH2]c1ccc(F)cc1	344.7
C-H	C=CC(OC(=O)[CH]c1ccc(F)cc1)C(F)(F)F + [H]	359.2
C-H	C=C[C](OC(=O)Cc1ccc(F)cc1)C(F)(F)F + [H]	366.2
C-C	[CH2]C(=O)OC(C=C)C(F)(F)F + Fc1cc[c]cc1	416.1
C-C	[CH]=C + O=C(Cc1ccc(F)cc1)O[CH]C(F)(F)F	422.6
C-O	C=CC([O])C(F)(F)F + O=[C]Cc1ccc(F)cc1	426.6
C-H	C=[C]C(OC(=O)Cc1ccc(F)cc1)C(F)(F)F + [H]	465.8
C-H	[CH]=CC(OC(=O)Cc1ccc(F)cc1)C(F)(F)F + [H]	470.5
C-H	C=CC(OC(=O)Cc1[c]cc(F)cc1)C(F)(F)F + [H]	474.7
C-H	C=CC(OC(=O)Cc1c[c]c(F)cc1)C(F)(F)F + [H]	482.5
C-F	C=CC(OC(=O)Cc1cc[c]cc1)C(F)(F)F + [F]	527.0
C-F	C=CC(OC(=O)Cc1ccc(F)cc1)[C](F)F + [F]	530.0